Bond dissociation enthalpy by substituent, computed (isolated molecules, 298.15 K, ±2 kJ/mol):

substituent: molecule | product | bond dissociation enthalpy (kJ/mol)
dimethylphosphino: CP(C)[SiH2]COC(F)(F)F | CP(C)[SiH2][CH]OC(F)(F)F + [H] | 394
dimethylamino: CN(C)[SiH2]COC(F)(F)F | CN(C)[SiH2][CH]OC(F)(F)F + [H] | 395
acetyl: CC(=O)[SiH2]COC(F)(F)F | CC(=O)[SiH2][CH]OC(F)(F)F + [H] | 396
bromo: FC(F)(F)OC[SiH2]Br | FC(F)(F)O[CH][SiH2]Br + [H] | 396
H: FC(F)(F)OC[SiH3] | FC(F)(F)O[CH][SiH3] + [H] | 396
dihydroxyboryl: OB(O)[SiH2]COC(F)(F)F | OB(O)[SiH2][CH]OC(F)(F)F + [H] | 399

dimethylamino: CN(C)c1ccc(O[N+](=O)[O-])cc1 | CN(C)c1c[c]c(O[N+](=O)[O-])cc1 + [H] | 479
tert-butyl: CC(C)(C)c1ccc(O[N+](=O)[O-])cc1 | CC(C)(C)c1c[c]c(O[N+](=O)[O-])cc1 + [H] | 480
benzyl: O=[N+]([O-])Oc1ccc(Cc2ccccc2)cc1 | O=[N+]([O-])Oc1[c]cc(Cc2ccccc2)cc1 + [H] | 480
hydroxymethyl: O=[N+]([O-])Oc1ccc(CO)cc1 | O=[N+]([O-])Oc1[c]cc(CO)cc1 + [H] | 481
H: nitrooxybenzene, O=[N+]([O-])Oc1ccccc1 | O=[N+]([O-])Oc1[c]cccc1 + [H] | 481
methoxycarbonyl: COC(=O)c1ccc(O[N+](=O)[O-])cc1 | COC(=O)c1c[c]c(O[N+](=O)[O-])cc1 + [H] | 482
chloro: O=[N+]([O-])Oc1ccc(Cl)cc1 | O=[N+]([O-])Oc1[c]cc(Cl)cc1 + [H] | 482

difluoromethyl: difluoromethylcyclohexane, FC(F)C1CCCCC1 | FC(F)C1C[CH]CCC1 + [H] | 414
methoxy: methoxycyclohexane, COC1CCCCC1 | COC1C[CH]CCC1 + [H] | 414
dimethylamino: dimethylaminocyclohexane, CN(C)C1CCCCC1 | CN(C)C1C[CH]CCC1 + [H] | 414
2-hydroxyethyl: (2-hydroxyethyl)cyclohexane, OCCC1CCCCC1 | OCCC1C[CH]CCC1 + [H] | 414
isopropenyl: isopropenylcyclohexane, C=C(C)C1CCCCC1 | C=C(C)C1C[CH]CCC1 + [H] | 414
dimethylphosphino: dimethylphosphinocyclohexane, CP(C)C1CCCCC1 | CP(C)C1C[CH]CCC1 + [H] | 414
propargyl: propargylcyclohexane, C#CCC1CCCCC1 | C#CCC1C[CH]CCC1 + [H] | 414
4-(trifluoromethyl)phenyl: (4-(trifluoromethyl)phenyl)cyclohexane, FC(F)(F)c1ccc(C2CCCCC2)cc1 | FC(F)(F)c1ccc(C2C[CH]CCC2)cc1 + [H] | 414
fluoromethyl: fluoromethylcyclohexane, FCC1CCCCC1 | FCC1C[CH]CCC1 + [H] | 414
formyl: formylcyclohexane, O=CC1CCCCC1 | O=CC1C[CH]CCC1 + [H] | 414
4-nitrophenyl: (4-nitrophenyl)cyclohexane, O=[N+]([O-])c1ccc(C2CCCCC2)cc1 | O=[N+]([O-])c1ccc(C2C[CH]CCC2)cc1 + [H] | 414
dihydroxyboryl: dihydroxyborylcyclohexane, OB(O)C1CCCCC1 | OB(O)C1C[CH]CCC1 + [H] | 415